# Conformers of C[S@@](=O)/C=C\C=C/C#N (computed, isolated molecules, atoms numbered as in the SMILES, hydrogens last, machine-learned potential, ±0.4 kJ/mol)

{"conformer": "1", "shape": "C1-S2-C4-C5 -123°; C4-C5-C6-C7 178°", "energy_above_the_lowest_kj_per_mol": 0.00}
{"conformer": "2", "shape": "C1-S2-C4-C5 114°; C4-C5-C6-C7 -175°", "energy_above_the_lowest_kj_per_mol": 5.98}